# Effects of one substituent (calculated, gas phase, 298.15 K, from a machine-learned potential, ±2 kJ/mol)

## Bond dissociation enthalpy

{"substituent": "methoxycarbonyl", "molecule": "COC(=O)COC(=O)c1cccc(S(C)(=O)=O)c1", "product": "COC(=O)COC(=O)c1[c]ccc(S(C)(=O)=O)c1 + [H]", "bond_dissociation_enthalpy_kj_per_mol": 477.7}
{"substituent": "methylthio", "molecule": "CSCOC(=O)c1cccc(S(C)(=O)=O)c1", "product": "CSCOC(=O)c1[c]ccc(S(C)(=O)=O)c1 + [H]", "bond_dissociation_enthalpy_kj_per_mol": 478.1}
{"substituent": "aminomethyl", "molecule": "CS(=O)(=O)c1cccc(C(=O)OCCN)c1", "product": "CS(=O)(=O)c1cc[c]c(C(=O)OCCN)c1 + [H]", "bond_dissociation_enthalpy_kj_per_mol": 478.5}
{"substituent": "carbamoyl", "molecule": "CS(=O)(=O)c1cccc(C(=O)OCC(N)=O)c1", "product": "CS(=O)(=O)c1cc[c]c(C(=O)OCC(N)=O)c1 + [H]", "bond_dissociation_enthalpy_kj_per_mol": 478.6}
{"substituent": "vinyl", "molecule": "C=CCOC(=O)c1cccc(S(C)(=O)=O)c1", "product": "C=CCOC(=O)c1[c]ccc(S(C)(=O)=O)c1 + [H]", "bond_dissociation_enthalpy_kj_per_mol": 478.6}
{"substituent": "methoxy", "molecule": "COCOC(=O)c1cccc(S(C)(=O)=O)c1", "product": "COCOC(=O)c1[c]ccc(S(C)(=O)=O)c1 + [H]", "bond_dissociation_enthalpy_kj_per_mol": 478.6}
{"substituent": "cyclopropyl", "molecule": "CS(=O)(=O)c1cccc(C(=O)OCC2CC2)c1", "product": "CS(=O)(=O)c1cc[c]c(C(=O)OCC2CC2)c1 + [H]", "bond_dissociation_enthalpy_kj_per_mol": 478.6}
{"substituent": "H", "molecule": "COC(=O)c1cccc(S(C)(=O)=O)c1", "product": "COC(=O)c1[c]ccc(S(C)(=O)=O)c1 + [H]", "bond_dissociation_enthalpy_kj_per_mol": 478.6}
{"substituent": "acetoxy", "molecule": "CC(=O)OCOC(=O)c1cccc(S(C)(=O)=O)c1", "product": "CC(=O)OCOC(=O)c1[c]ccc(S(C)(=O)=O)c1 + [H]", "bond_dissociation_enthalpy_kj_per_mol": 478.8}
{"substituent": "acetamido", "molecule": "CC(=O)NCOC(=O)c1cccc(S(C)(=O)=O)c1", "product": "CC(=O)NCOC(=O)c1[c]ccc(S(C)(=O)=O)c1 + [H]", "bond_dissociation_enthalpy_kj_per_mol": 478.9}
{"substituent": "methyl", "molecule": "CCOC(=O)c1cccc(S(C)(=O)=O)c1", "product": "CCOC(=O)c1[c]ccc(S(C)(=O)=O)c1 + [H]", "bond_dissociation_enthalpy_kj_per_mol": 478.9}
{"substituent": "ethyl", "molecule": "CCCOC(=O)c1cccc(S(C)(=O)=O)c1", "product": "CCCOC(=O)c1[c]ccc(S(C)(=O)=O)c1 + [H]", "bond_dissociation_enthalpy_kj_per_mol": 479.0}
{"substituent": "trifluoromethyl", "molecule": "CS(=O)(=O)c1cccc(C(=O)OCC(F)(F)F)c1", "product": "CS(=O)(=O)c1cc[c]c(C(=O)OCC(F)(F)F)c1 + [H]", "bond_dissociation_enthalpy_kj_per_mol": 479.0}
{"substituent": "amino", "molecule": "CS(=O)(=O)c1cccc(C(=O)OCN)c1", "product": "CS(=O)(=O)c1cc[c]c(C(=O)OCN)c1 + [H]", "bond_dissociation_enthalpy_kj_per_mol": 479.0}
{"substituent": "tert-butyl", "molecule": "CC(C)(C)COC(=O)c1cccc(S(C)(=O)=O)c1", "product": "CC(C)(C)COC(=O)c1[c]ccc(S(C)(=O)=O)c1 + [H]", "bond_dissociation_enthalpy_kj_per_mol": 479.0}
{"substituent": "mercapto", "molecule": "CS(=O)(=O)c1cccc(C(=O)OCS)c1", "product": "CS(=O)(=O)c1cc[c]c(C(=O)OCS)c1 + [H]", "bond_dissociation_enthalpy_kj_per_mol": 479.1}
{"substituent": "hydroxymethyl", "molecule": "CS(=O)(=O)c1cccc(C(=O)OCCO)c1", "product": "CS(=O)(=O)c1cc[c]c(C(=O)OCCO)c1 + [H]", "bond_dissociation_enthalpy_kj_per_mol": 479.1}
{"substituent": "ethynyl", "molecule": "C#CCOC(=O)c1cccc(S(C)(=O)=O)c1", "product": "C#CCOC(=O)c1[c]ccc(S(C)(=O)=O)c1 + [H]", "bond_dissociation_enthalpy_kj_per_mol": 479.2}
{"substituent": "isopropyl", "molecule": "CC(C)COC(=O)c1cccc(S(C)(=O)=O)c1", "product": "CC(C)COC(=O)c1[c]ccc(S(C)(=O)=O)c1 + [H]", "bond_dissociation_enthalpy_kj_per_mol": 479.2}
{"substituent": "formyl", "molecule": "CS(=O)(=O)c1cccc(C(=O)OCC=O)c1", "product": "CS(=O)(=O)c1cc[c]c(C(=O)OCC=O)c1 + [H]", "bond_dissociation_enthalpy_kj_per_mol": 479.2}
{"substituent": "hydroxy", "molecule": "CS(=O)(=O)c1cccc(C(=O)OCO)c1", "product": "CS(=O)(=O)c1cc[c]c(C(=O)OCO)c1 + [H]", "bond_dissociation_enthalpy_kj_per_mol": 479.2}
{"substituent": "cyano", "molecule": "CS(=O)(=O)c1cccc(C(=O)OCC#N)c1", "product": "CS(=O)(=O)c1cc[c]c(C(=O)OCC#N)c1 + [H]", "bond_dissociation_enthalpy_kj_per_mol": 479.3}
{"substituent": "fluoro", "molecule": "CS(=O)(=O)c1cccc(C(=O)OCF)c1", "product": "CS(=O)(=O)c1cc[c]c(C(=O)OCF)c1 + [H]", "bond_dissociation_enthalpy_kj_per_mol": 479.3}
{"substituent": "acetyl", "molecule": "CC(=O)COC(=O)c1cccc(S(C)(=O)=O)c1", "product": "CC(=O)COC(=O)c1[c]ccc(S(C)(=O)=O)c1 + [H]", "bond_dissociation_enthalpy_kj_per_mol": 479.3}
{"substituent": "carboxy", "molecule": "CS(=O)(=O)c1cccc(C(=O)OCC(=O)O)c1", "product": "CS(=O)(=O)c1cc[c]c(C(=O)OCC(=O)O)c1 + [H]", "bond_dissociation_enthalpy_kj_per_mol": 479.3}
{"substituent": "bromo", "molecule": "CS(=O)(=O)c1cccc(C(=O)OCBr)c1", "product": "CS(=O)(=O)c1cc[c]c(C(=O)OCBr)c1 + [H]", "bond_dissociation_enthalpy_kj_per_mol": 479.3}
{"substituent": "nitro", "molecule": "CS(=O)(=O)c1cccc(C(=O)OC[N+](=O)[O-])c1", "product": "CS(=O)(=O)c1cc[c]c(C(=O)OC[N+](=O)[O-])c1 + [H]", "bond_dissociation_enthalpy_kj_per_mol": 479.6}
{"substituent": "methylsulfonyl", "molecule": "CS(=O)(=O)COC(=O)c1cccc(S(C)(=O)=O)c1", "product": "CS(=O)(=O)COC(=O)c1[c]ccc(S(C)(=O)=O)c1 + [H]", "bond_dissociation_enthalpy_kj_per_mol": 480.0}
{"substituent": "chloro", "molecule": "CS(=O)(=O)c1cccc(C(=O)OCCl)c1", "product": "CS(=O)(=O)c1cc[c]c(C(=O)OCCl)c1 + [H]", "bond_dissociation_enthalpy_kj_per_mol": 480.1}
{"substituent": "dimethylamino", "molecule": "CN(C)COC(=O)c1cccc(S(C)(=O)=O)c1", "product": "CN(C)COC(=O)c1[c]ccc(S(C)(=O)=O)c1 + [H]", "bond_dissociation_enthalpy_kj_per_mol": 480.3}

## Deprotonation enthalpy

{"substituent": "carboxy", "molecule": "C#CCN(C)C(=O)CC(=O)O", "product": "C#CCN(C)C(=O)[CH-]C(=O)O", "deprotonation_enthalpy_kj_per_mol": 1411.8}
{"substituent": "nitro", "molecule": "C#CCN(C)C(=O)C[N+](=O)[O-]", "product": "C#CCN(C)C(=O)[CH-][N+](=O)[O-]", "deprotonation_enthalpy_kj_per_mol": 1412.8}
{"substituent": "formyl", "molecule": "C#CCN(C)C(=O)CC=O", "product": "C#CCN(C)C(=O)[CH-]C=O", "deprotonation_enthalpy_kj_per_mol": 1427.5}
{"substituent": "cyano", "molecule": "C#CCN(C)C(=O)CC#N", "product": "C#CCN(C)C(=O)[CH-]C#N", "deprotonation_enthalpy_kj_per_mol": 1435.4}
{"substituent": "methylsulfonyl", "molecule": "C#CCN(C)C(=O)CS(C)(=O)=O", "product": "C#CCN(C)C(=O)[CH-]S(C)(=O)=O", "deprotonation_enthalpy_kj_per_mol": 1441.3}
{"substituent": "acetyl", "molecule": "C#CCN(C)C(=O)CC(C)=O", "product": "C#CCN(C)C(=O)[CH-]C(C)=O", "deprotonation_enthalpy_kj_per_mol": 1446.9}
{"substituent": "carbamoyl", "molecule": "C#CCN(C)C(=O)CC(N)=O", "product": "C#CCN(C)C(=O)[CH-]C(N)=O", "deprotonation_enthalpy_kj_per_mol": 1448.3}
{"substituent": "methoxycarbonyl", "molecule": "C#CCN(C)C(=O)CC(=O)OC", "product": "C#CCN(C)C(=O)[CH-]C(=O)OC", "deprotonation_enthalpy_kj_per_mol": 1455.0}
{"substituent": "trifluoromethyl", "molecule": "C#CCN(C)C(=O)CC(F)(F)F", "product": "C#CCN(C)C(=O)[CH-]C(F)(F)F", "deprotonation_enthalpy_kj_per_mol": 1475.4}
{"substituent": "phenyl", "molecule": "C#CCN(C)C(=O)Cc1ccccc1", "product": "C#CCN(C)C(=O)[CH-]c1ccccc1", "deprotonation_enthalpy_kj_per_mol": 1484.0}
{"substituent": "ethynyl", "molecule": "C#CCC(=O)N(C)CC#C", "product": "C#C[CH-]C(=O)N(C)CC#C", "deprotonation_enthalpy_kj_per_mol": 1484.6}
{"substituent": "vinyl", "molecule": "C#CCN(C)C(=O)CC=C", "product": "C#CCN(C)C(=O)[CH-]C=C", "deprotonation_enthalpy_kj_per_mol": 1488.3}
{"substituent": "dimethylphosphino", "molecule": "C#CCN(C)C(=O)CP(C)C", "product": "C#CCN(C)C(=O)[CH-]P(C)C", "deprotonation_enthalpy_kj_per_mol": 1502.7}
{"substituent": "acetamido", "molecule": "C#CCN(C)C(=O)CNC(C)=O", "product": "C#CCN(C)C(=O)[CH-]NC(C)=O", "deprotonation_enthalpy_kj_per_mol": 1504.3}
{"substituent": "mercapto", "molecule": "C#CCN(C)C(=O)CS", "product": "C#CCN(C)C(=O)[CH-]S", "deprotonation_enthalpy_kj_per_mol": 1510.0}
{"substituent": "bromo", "molecule": "C#CCN(C)C(=O)CBr", "product": "C#CCN(C)C(=O)[CH-]Br", "deprotonation_enthalpy_kj_per_mol": 1514.1}
{"substituent": "methylthio", "molecule": "C#CCN(C)C(=O)CSC", "product": "C#CCN(C)C(=O)[CH-]SC", "deprotonation_enthalpy_kj_per_mol": 1515.7}
{"substituent": "chloro", "molecule": "C#CCN(C)C(=O)CCl", "product": "C#CCN(C)C(=O)[CH-]Cl", "deprotonation_enthalpy_kj_per_mol": 1517.6}
{"substituent": "hydroxymethyl", "molecule": "C#CCN(C)C(=O)CCO", "product": "C#CCN(C)C(=O)[CH-]CO", "deprotonation_enthalpy_kj_per_mol": 1523.8}
{"substituent": "acetoxy", "molecule": "C#CCN(C)C(=O)COC(C)=O", "product": "C#CCN(C)C(=O)[CH-]OC(C)=O", "deprotonation_enthalpy_kj_per_mol": 1529.1}
{"substituent": "benzyl", "molecule": "C#CCN(C)C(=O)CCc1ccccc1", "product": "C#CCN(C)C(=O)[CH-]Cc1ccccc1", "deprotonation_enthalpy_kj_per_mol": 1530.3}
{"substituent": "aminomethyl", "molecule": "C#CCN(C)C(=O)CCN", "product": "C#CCN(C)C(=O)[CH-]CN", "deprotonation_enthalpy_kj_per_mol": 1536.5}
{"substituent": "tert-butyl", "molecule": "C#CCN(C)C(=O)CC(C)(C)C", "product": "C#CCN(C)C(=O)[CH-]C(C)(C)C", "deprotonation_enthalpy_kj_per_mol": 1539.0}
{"substituent": "hydroxy", "molecule": "C#CCN(C)C(=O)CO", "product": "C#CCN(C)C(=O)[CH-]O", "deprotonation_enthalpy_kj_per_mol": 1542.0}
{"substituent": "cyclopropyl", "molecule": "C#CCN(C)C(=O)CC1CC1", "product": "C#CCN(C)C(=O)[CH-]C1CC1", "deprotonation_enthalpy_kj_per_mol": 1544.2}
{"substituent": "isopropyl", "molecule": "C#CCN(C)C(=O)CC(C)C", "product": "C#CCN(C)C(=O)[CH-]C(C)C", "deprotonation_enthalpy_kj_per_mol": 1546.9}
{"substituent": "fluoro", "molecule": "C#CCN(C)C(=O)CF", "product": "C#CCN(C)C(=O)[CH-]F", "deprotonation_enthalpy_kj_per_mol": 1548.1}
{"substituent": "ethyl", "molecule": "C#CCN(C)C(=O)CCC", "product": "C#CCN(C)C(=O)[CH-]CC", "deprotonation_enthalpy_kj_per_mol": 1551.0}
{"substituent": "amino", "molecule": "C#CCN(C)C(=O)CN", "product": "C#CCN(C)C(=O)[CH-]N", "deprotonation_enthalpy_kj_per_mol": 1551.5}
{"substituent": "dimethylamino", "molecule": "C#CCN(C)C(=O)CN(C)C", "product": "C#CCN(C)C(=O)[CH-]N(C)C", "deprotonation_enthalpy_kj_per_mol": 1551.9}
{"substituent": "methoxy", "molecule": "C#CCN(C)C(=O)COC", "product": "C#CCN(C)C(=O)[CH-]OC", "deprotonation_enthalpy_kj_per_mol": 1553.5}
{"substituent": "H", "molecule": "C#CCN(C)C(C)=O", "product": "C#CCN(C)C([CH2-])=O", "deprotonation_enthalpy_kj_per_mol": 1558.6}
{"substituent": "methyl", "molecule": "C#CCN(C)C(=O)CC", "product": "C#CCN(C)C(=O)[CH-]C", "deprotonation_enthalpy_kj_per_mol": 1559.4}